## Vibrations (computed, gas phase, harmonic)

### C=C[C@@H](O/C=C\N)C(N)=O, C6H10N2O2

Harmonic vibrations (cm^-1): 52, 76, 97, 111, 156, 219, 256, 312, 319, 354, 423, 459, 521, 565, 576, 586, 663, 721, 736, 748, 760, 884, 922, 946, 993, 1002, 1031, 1062, 1098, 1114, 1182, 1214, 1281, 1304, 1313, 1356, 1399, 1421, 1446, 1628, 1653, 1694, 1737, 1762, 3021, 3161, 3192, 3196, 3233, 3256, 3548, 3565, 3658, 3710
Zero-point energy: 428.8 kJ/mol
Entropy at 298.15 K (vibrations below 60 cm^-1 counted as 60): 427.3 J/(mol K)
Rotational constants (GHz): 1.769, 1.021, 0.775

### C=C[C@@H](O/C=C/N)[N+](=O)[O-], C5H8N2O3

Harmonic vibrations (cm^-1): 56, 67, 82, 118, 140, 220, 243, 276, 308, 367, 373, 420, 493, 606, 676, 724, 746, 795, 806, 892, 934, 961, 969, 1010, 1048, 1126, 1198, 1208, 1276, 1304, 1309, 1356, 1361, 1388, 1393, 1472, 1628, 1658, 1701, 1734, 3091, 3156, 3194, 3198, 3220, 3252, 3537, 3634
Zero-point energy: 363.2 kJ/mol
Entropy at 298.15 K (vibrations below 60 cm^-1 counted as 60): 427.8 J/(mol K)
Rotational constants (GHz): 2.056, 0.884, 0.762

### C=C[C@@H](O/C=C/N)[Si](C)(C)C, C8H17NOSi

Harmonic vibrations (cm^-1): 33, 47, 70, 88, 111, 138, 153, 158, 164, 170, 186, 208, 213, 235, 258, 290, 318, 352, 401, 515, 583, 635, 662, 681, 703, 706, 732, 759, 766, 802, 816, 867, 868, 883, 924, 932, 945, 1004, 1025, 1066, 1115, 1185, 1191, 1242, 1286, 1287, 1293, 1314, 1316, 1340, 1372, 1444, 1456, 1462, 1462, 1467, 1471, 1479, 1652, 1679, 1741, 2971, 3027, 3028, 3031, 3107, 3110, 3113, 3114, 3119, 3122, 3144, 3146, 3157, 3191, 3247, 3531, 3629
Zero-point energy: 619.1 kJ/mol
Entropy at 298.15 K (vibrations below 60 cm^-1 counted as 60): 526.8 J/(mol K)
Rotational constants (GHz): 1.374, 0.530, 0.446